Conformers, calculated (isolated molecules, atoms numbered as in the SMILES, hydrogens last, ±0.1 kcal/mol)

**C=CCC(=O)/C=C\CCc1ccccc1**

| conformer | shape | relative energy (kcal/mol) |
| --- | --- | --- |
| 1 | C1-C2-C3-C4 130°; C2-C3-C4-O5 -1°; C3-C4-C6-C7 143°; C6-C7-C8-C9 -102°; C7-C8-C9-C10 62° | 0.00 |
| 2 | C1-C2-C3-C4 121°; C2-C3-C4-O5 120°; C3-C4-C6-C7 153°; C6-C7-C8-C9 -110°; C7-C8-C9-C10 65° | 0.16 |
| 3 | C1-C2-C3-C4 117°; C2-C3-C4-O5 104°; C3-C4-C6-C7 -167°; C6-C7-C8-C9 -86°; C7-C8-C9-C10 176° | 0.62 |
| 4 | C1-C2-C3-C4 -116°; C2-C3-C4-O5 -112°; C3-C4-C6-C7 -170°; C6-C7-C8-C9 -85°; C7-C8-C9-C10 175° | 0.75 |

**OCC[C@@H]1CCCC[C@@H]2CC[C@@H]12**

| conformer | shape | relative energy (kcal/mol) |
| --- | --- | --- |
| 1 | H13-O1-C2-C3 -178°; O1-C2-C3-C4 -57°; C2-C3-C4-C5 -59° | 0.00 |
| 2 | H13-O1-C2-C3 64°; O1-C2-C3-C4 -60°; C2-C3-C4-C5 -58° | 0.25 |
| 3 | H13-O1-C2-C3 -56°; O1-C2-C3-C4 177°; C2-C3-C4-C5 -164° | 0.97 |
| 4 | H13-O1-C2-C3 57°; O1-C2-C3-C4 177°; C2-C3-C4-C5 68° | 1.17 |
| 5 | H13-O1-C2-C3 60°; O1-C2-C3-C4 76°; C2-C3-C4-C5 -61° | 1.33 |

**OCC[C@@H]1CCCC[C@@H]2CC[C@H]12**

| conformer | shape | relative energy (kcal/mol) |
| --- | --- | --- |
| 1 | H13-O1-C2-C3 178°; O1-C2-C3-C4 57°; C2-C3-C4-C5 -179° | 0.00 |
| 2 | H13-O1-C2-C3 61°; O1-C2-C3-C4 55°; C2-C3-C4-C5 -179° | 0.14 |
| 3 | H13-O1-C2-C3 -179°; O1-C2-C3-C4 -62°; C2-C3-C4-C5 -71° | 0.21 |
| 4 | H13-O1-C2-C3 -63°; O1-C2-C3-C4 60°; C2-C3-C4-C5 -179° | 0.26 |
| 5 | H13-O1-C2-C3 178°; O1-C2-C3-C4 172°; C2-C3-C4-C5 -177° | 0.59 |

**OCC[C@@H]1CCCC[C@H]2CC[C@@H]12**

| conformer | shape | relative energy (kcal/mol) |
| --- | --- | --- |
| 1 | H13-O1-C2-C3 -179°; O1-C2-C3-C4 -63°; C2-C3-C4-C5 -72° | 0.00 |
| 2 | H13-O1-C2-C3 -71°; O1-C2-C3-C4 60°; C2-C3-C4-C5 178° | 0.14 |
| 3 | H13-O1-C2-C3 58°; O1-C2-C3-C4 177°; C2-C3-C4-C5 -73° | 0.42 |
| 4 | H13-O1-C2-C3 -178°; O1-C2-C3-C4 178°; C2-C3-C4-C5 -74° | 0.53 |
| 5 | H13-O1-C2-C3 179°; O1-C2-C3-C4 62°; C2-C3-C4-C5 -84° | 1.07 |

**C=CCC[C@@H](C=C)[S@](C)=O**

| conformer | shape | relative energy (kcal/mol) |
| --- | --- | --- |
| 1 | C1-C2-C3-C4 8°; C2-C3-C4-C5 72°; C3-C4-C5-C6 77°; C4-C5-C6-C7 -122°; C4-C5-S8-C9 166° | 0.00 |
| 2 | C1-C2-C3-C4 118°; C2-C3-C4-C5 177°; C3-C4-C5-C6 68°; C4-C5-C6-C7 -124°; C4-C5-S8-C9 167° | 0.16 |
| 3 | C1-C2-C3-C4 -1°; C2-C3-C4-C5 180°; C3-C4-C5-C6 67°; C4-C5-C6-C7 -126°; C4-C5-S8-C9 165° | 0.41 |
| 4 | C1-C2-C3-C4 116°; C2-C3-C4-C5 179°; C3-C4-C5-C6 -59°; C4-C5-C6-C7 -122°; C4-C5-S8-C9 160° | 1.12 |
| 5 | C1-C2-C3-C4 118°; C2-C3-C4-C5 177°; C3-C4-C5-C6 67°; C4-C5-C6-C7 35°; C4-C5-S8-C9 173° | 1.23 |